**Geometry and vibrations of C=Cn1nnnc1N(CN)c1ccccc1, C10H12N6 (computed, gas phase, Å, at the energy minimum)**

Harmonic vibrations (cm^-1): 37, 45, 63, 78, 107, 126, 172, 212, 239, 270, 307, 330, 354, 380, 416, 430, 529, 558, 621, 632, 648, 668, 709, 715, 724, 761, 775, 835, 852, 888, 922, 924, 962, 984, 988, 990, 1006, 1018, 1028, 1036, 1048, 1103, 1114, 1170, 1174, 1191, 1196, 1230, 1295, 1306, 1321, 1339, 1356, 1356, 1406, 1406, 1439, 1485, 1498, 1503, 1532, 1588, 1633, 1649, 1673, 1701, 3059, 3130, 3180, 3180, 3185, 3194, 3202, 3213, 3232, 3283, 3524, 3616
Zero-point energy: 140.2 kcal/mol
Entropy at 298.15 K (vibrations below 60 cm^-1 counted as 60): 495.7 J/(mol K)
Rotational constants (GHz): 0.757, 0.464, 0.341

28
C=Cn1nnnc1N(CN)c1ccccc1 C10H12N6
N 1.841 1.460 -1.605
H -2.841 -2.828 1.035
H -1.236 1.119 -3.316
C -0.086 -0.337 -2.493
H -0.838 -1.121 -2.529
H 1.694 -0.904 0.621
C -1.849 -2.408 0.948
H -0.832 1.245 1.295
N 1.972 2.683 0.202
C -0.827 -2.857 1.781
H -0.484 2.625 3.287
H 1.115 3.262 2.577
N 2.501 2.449 -0.941
C 0.241 2.637 2.489
C 0.444 -2.307 1.665
C 0.699 -1.319 0.721
H 0.383 1.335 -3.518
N -0.108 0.155 -1.081
H -2.401 -1.036 -0.615
N -0.358 0.650 -3.485
H 1.245 -2.654 2.302
N 0.907 1.847 0.317
H 0.891 -0.776 -2.696
H -1.022 -3.627 2.512
C 0.029 1.882 1.416
C -0.329 -0.860 -0.100
C 0.858 1.094 -0.807
C -1.606 -1.408 0.017